Conformers, calculated (isolated molecules, atoms numbered as in the SMILES, hydrogens last, from a machine-learned potential, ±0.1 kcal/mol)

**Cc1ccc(-c2ccc(-c3ccco3)[nH]2)cc1**

| conformer | shape | relative energy (kcal/mol) |
| --- | --- | --- |
| 1 | C4-C5-C6-C7 20°; C8-C9-C10-C11 -1° | 0.00 |
| 2 | C4-C5-C6-C7 -155°; C8-C9-C10-C11 -178° | 1.13 |

**Cc1ccc(-c2ccc([S@](C)=O)[nH]2)cc1**

| conformer | shape | relative energy (kcal/mol) |
| --- | --- | --- |
| 1 | C4-C5-C6-C7 -21°; C8-C9-S10-C11 -81° | 0.00 |
| 2 | C4-C5-C6-C7 -26°; C8-C9-S10-C11 37° | 3.20 |

**Cc1ccc(C2CCC2)[nH]1**

| conformer | shape | relative energy (kcal/mol) |
| --- | --- | --- |
| 1 | C4-C5-C6-C7 126° | 0.00 |
| 2 | C4-C5-C6-C7 101° | 0.20 |
| 3 | C4-C5-C6-C7 -53° | 0.55 |
| 4 | C4-C5-C6-C7 -99° | 0.94 |
| 5 | C4-C5-C6-C7 130° | 1.54 |